Conformers, calculated (gas phase, atoms numbered as in the SMILES, hydrogens last, from a machine-learned potential, ±0.1 kcal/mol)

CCCC(=N)CC(=O)O:

conformer: shape | energy above the lowest (kcal/mol)
1: C1-C2-C3-C4 61°; C2-C3-C4-N5 -119°; C3-C4-C6-C7 161°; C4-C6-C7-O8 -161°; C6-C7-O9-H20 -7°; hydrogen bond O9-H···N5 1.72 Å | 0.00
2: C1-C2-C3-C4 65°; C2-C3-C4-N5 -104°; C3-C4-C6-C7 -157°; C4-C6-C7-O8 160°; C6-C7-O9-H20 7°; hydrogen bond O9-H···N5 1.73 Å | 0.18
3: C1-C2-C3-C4 176°; C2-C3-C4-N5 -119°; C3-C4-C6-C7 165°; C4-C6-C7-O8 -165°; C6-C7-O9-H20 -6°; hydrogen bond O9-H···N5 1.71 Å | 0.28
4: C1-C2-C3-C4 62°; C2-C3-C4-N5 66°; C3-C4-C6-C7 176°; C4-C6-C7-O8 -178°; C6-C7-O9-H20 0°; hydrogen bond O9-H···N5 1.71 Å | 0.89
5: C1-C2-C3-C4 59°; C2-C3-C4-N5 -124°; C3-C4-C6-C7 62°; C4-C6-C7-O8 2°; C6-C7-O9-H20 -179° | 2.06

CS(=O)(=O)Cc1c([N+](=O)[O-])ncc(CN)c1C(N)=O:

1: C1-S2-C5-C6 171°; S2-C5-C6-C7 -77°; C6-C7-N8-O9 141°; C12-C13-C14-N15 -87°; C13-C14-N15-H28 -70°; hydrogen bond N15-H···O19 2.26 Å; hydrogen bond N18-H···O4 1.93 Å | 0.00
2: C1-S2-C5-C6 -180°; S2-C5-C6-C7 88°; C6-C7-N8-O9 -133°; C12-C13-C14-N15 -98°; C13-C14-N15-H28 58°; hydrogen bond N18-H···N15 2.03 Å | 0.40
3: C1-S2-C5-C6 170°; S2-C5-C6-C7 -77°; C6-C7-N8-O9 141°; C12-C13-C14-N15 16°; C13-C14-N15-H28 75°; hydrogen bond N18-H···O3 1.94 Å | 1.09
4: C1-S2-C5-C6 -71°; S2-C5-C6-C7 -70°; C6-C7-N8-O9 139°; C12-C13-C14-N15 -98°; C13-C14-N15-H28 60°; hydrogen bond N18-H···N15 2.00 Å | 1.10

C/N=C(/C[C@H]1CO1)c1ccc(OC)cc1:

1: N2-C3-C4-C5 -74°; C3-C4-C5-C6 -151°; N2-C3-C8-C9 -50°; C10-C11-O12-C13 180° | 0.00
2: N2-C3-C4-C5 -72°; C3-C4-C5-C6 -150°; N2-C3-C8-C9 -50°; C10-C11-O12-C13 0° | 0.09
3: N2-C3-C4-C5 105°; C3-C4-C5-C6 88°; N2-C3-C8-C9 123°; C10-C11-O12-C13 -180° | 0.31
4: N2-C3-C4-C5 -113°; C3-C4-C5-C6 92°; N2-C3-C8-C9 -126°; C10-C11-O12-C13 1° | 0.68
5: N2-C3-C4-C5 -113°; C3-C4-C5-C6 91°; N2-C3-C8-C9 -123°; C10-C11-O12-C13 -179° | 0.75

C/N=C(\C[C@H]1CO1)c1ccc(OC)cc1:

1: N2-C3-C4-C5 84°; C3-C4-C5-C6 -12°; N2-C3-C8-C9 -161°; C10-C11-O12-C13 179° | 0.00
2: N2-C3-C4-C5 -89°; C3-C4-C5-C6 -161°; N2-C3-C8-C9 164°; C10-C11-O12-C13 -2° | 0.01
3: N2-C3-C4-C5 103°; C3-C4-C5-C6 -146°; N2-C3-C8-C9 169°; C10-C11-O12-C13 179° | 0.09
4: N2-C3-C4-C5 -100°; C3-C4-C5-C6 105°; N2-C3-C8-C9 -1°; C10-C11-O12-C13 1° | 0.32
5: N2-C3-C4-C5 92°; C3-C4-C5-C6 102°; N2-C3-C8-C9 -10°; C10-C11-O12-C13 -179° | 0.34